Conformers, computed (gas phase, atoms numbered as in the SMILES, hydrogens last, ±0.004 eV)

C=C[C@H](N)CF:

conformer,shape,relative energy (eV)
1,C1-C2-C3-N4 -127°; C2-C3-N4-H11 -177°; C2-C3-C5-F6 179°,0.000
2,C1-C2-C3-N4 10°; C2-C3-N4-H11 -177°; C2-C3-C5-F6 -174°,0.004
3,C1-C2-C3-N4 3°; C2-C3-N4-H11 -64°; C2-C3-C5-F6 67°,0.051
4,C1-C2-C3-N4 127°; C2-C3-N4-H11 -179°; C2-C3-C5-F6 -179°,0.063
5,C1-C2-C3-N4 -126°; C2-C3-N4-H11 171°; C2-C3-C5-F6 -68°,0.069

14
C=C[C@H](N)CF conformer 1, 0.000 eV
C -0.2880 0.0493 -2.1619
C -0.0004 0.5564 -0.9648
C -0.1945 -0.1827 0.3236
N -0.9904 0.6325 1.2356
C 1.1518 -0.4256 0.9692
F 0.9682 -1.0968 2.1742
H -0.1288 0.6161 -3.0675
H -0.6948 -0.9484 -2.2636
H 0.3902 1.5638 -0.8726
H -0.6416 -1.1608 0.1069
H -1.0761 0.1620 2.1273
H -1.9230 0.7586 0.8663
H 1.7837 -1.0450 0.3356
H 1.6436 0.5206 1.1917

14
C=C[C@H](N)CF conformer 2, 0.004 eV
C -0.9047 -0.8236 -1.6414
C -1.0664 -0.3263 -0.4170
C -0.0393 0.4813 0.3234
N 1.0770 0.8571 -0.5302
C 0.4979 -0.3481 1.4690
F 1.3576 0.4303 2.2382
H -1.6878 -1.4007 -2.1107
H 0.0127 -0.6668 -2.1895
H -1.9924 -0.5052 0.1180
H -0.5482 1.3472 0.7691
H 1.7665 1.3495 0.0223
H 0.7643 1.4918 -1.2529
H -0.3050 -0.6944 2.1183
H 1.0678 -1.1919 1.0832

14
C=C[C@H](N)CF conformer 3, 0.051 eV
C 1.3532 1.3998 -0.4029
C 0.7469 0.2835 -0.7969
C -0.5756 -0.2221 -0.2767
N -1.2673 0.6231 0.6808
C -0.4176 -1.5975 0.3391
F 0.3672 -1.5066 1.4819
H 2.3031 1.6970 -0.8215
H 0.9213 2.0426 0.3517
H 1.2172 -0.3367 -1.5535
H -1.2395 -0.3649 -1.1362
H -0.7161 0.6966 1.5267
H -1.3795 1.5585 0.3144
H 0.0749 -2.2866 -0.3460
H -1.3882 -1.9866 0.6391

14
C=C[C@H](N)CF conformer 4, 0.063 eV
C -1.5814 1.2206 -0.0793
C -0.7822 0.4809 -0.8472
C 0.5071 -0.1611 -0.4273
N 0.4472 -1.5832 -0.7542
C 0.8571 0.1117 1.0212
F 2.0725 -0.5005 1.3064
H -2.4965 1.6361 -0.4745
H -1.3563 1.4401 0.9553
H -1.0599 0.2812 -1.8749
H 1.3107 0.2631 -1.0369
H 1.3050 -2.0337 -0.4619
H -0.3085 -2.0204 -0.2403
H 0.1116 -0.3115 1.6953
H 0.9735 1.1768 1.2184

C=C[C@H](N)COC:

conformer,shape,relative energy (eV)
1,C1-C2-C3-N4 -126°; C2-C3-N4-H12 -176°; C2-C3-C5-O6 -179°; C3-C5-O6-C7 -177°,0.000
2,C1-C2-C3-N4 -116°; C2-C3-N4-H12 49°; C2-C3-C5-O6 63°; C3-C5-O6-C7 178°,0.025
3,C1-C2-C3-N4 -5°; C2-C3-N4-H12 -177°; C2-C3-C5-O6 -175°; C3-C5-O6-C7 -177°,0.032
4,C1-C2-C3-N4 -128°; C2-C3-N4-H12 -169°; C2-C3-C5-O6 176°; C3-C5-O6-C7 77°,0.050
5,C1-C2-C3-N4 0°; C2-C3-N4-H12 -65°; C2-C3-C5-O6 66°; C3-C5-O6-C7 177°,0.058

18
C=C[C@H](N)COC conformer 1, 0.000 eV
C -2.1830 -0.1765 -2.0111
C -0.8904 -0.2301 -1.6953
C -0.2801 0.5144 -0.5487
N 0.8451 1.3101 -1.0329
C 0.2462 -0.4599 0.4861
O 0.7943 0.2864 1.5514
C 1.3676 -0.5495 2.5291
H -2.5838 -0.7318 -2.8465
H -2.8732 0.4295 -1.4385
H -0.2053 -0.8286 -2.2858
H -1.0598 1.1166 -0.0654
H 1.2957 1.7592 -0.2458
H 0.5150 2.0360 -1.6547
H 1.0178 -1.0938 0.0322
H -0.5678 -1.0983 0.8476
H 0.6248 -1.2389 2.9416
H 2.1938 -1.1331 2.1128
H 1.7429 0.0883 3.3239

18
C=C[C@H](N)COC conformer 2, 0.025 eV
C 0.7152 -0.4806 2.7010
C 0.4974 -0.6540 1.3980
C -0.7185 -0.1420 0.6793
N -1.5615 -1.2053 0.1298
C -0.3434 0.7882 -0.4582
O 0.4062 0.0535 -1.4035
C 0.7561 0.8458 -2.5134
H 1.5935 -0.8809 3.1866
H 0.0154 0.0706 3.3166
H 1.2059 -1.2085 0.7929
H -1.3207 0.4375 1.3836
H -1.7407 -1.9023 0.8406
H -1.0557 -1.6661 -0.6172
H 0.2473 1.6307 -0.0807
H -1.2564 1.1739 -0.9251
H -0.1348 1.2341 -3.0158
H 1.3841 1.6894 -2.2115
H 1.3106 0.2159 -3.2030

18
C=C[C@H](N)COC conformer 3, 0.032 eV
C -1.4333 1.9554 -1.7474
C -0.3050 1.5154 -1.1944
C -0.0028 0.0812 -0.8754
N -1.1430 -0.7833 -1.1343
C 0.5189 -0.0176 0.5522
O 0.8944 -1.3546 0.7914
C 1.3350 -1.5446 2.1152
H -2.2178 1.2717 -2.0380
H -1.5803 3.0077 -1.9407
H 0.4734 2.2253 -0.9356
H 0.8100 -0.2533 -1.5280
H -0.8999 -1.7250 -0.8546
H -1.9204 -0.4998 -0.5483
H 1.3801 0.6482 0.6939
H -0.2677 0.2885 1.2559
H 2.2190 -0.9361 2.3285
H 0.5508 -1.2844 2.8324
H 1.5887 -2.5946 2.2273

18
C=C[C@H](N)COC conformer 4, 0.050 eV
C 1.6420 -0.9356 2.0174
C 1.6323 -0.4278 0.7862
C 0.4227 -0.3810 -0.0937
N 0.7374 -0.9610 -1.3945
C 0.0146 1.0704 -0.3262
O -1.0724 1.1924 -1.2227
C -2.3117 0.8684 -0.6320
H 0.7493 -1.3674 2.4516
H 2.5375 -0.9350 2.6213
H 2.5369 -0.0131 0.3549
H -0.3959 -0.8969 0.4252
H -0.0163 -0.7661 -2.0413
H 0.8455 -1.9631 -1.3253
H 0.8471 1.5990 -0.7891
H -0.2252 1.5453 0.6310
H -3.0800 1.0752 -1.3713
H -2.4929 1.4816 0.2557
H -2.3709 -0.1852 -0.3472

C=C[C@H](N)Cc1ccc(F)cc1:

conformer,shape,relative energy (eV)
1,C1-C2-C3-N4 -124°; C2-C3-N4-H17 62°; C2-C3-C5-C6 -179°; C3-C5-C6-C7 -97°,0.000
2,C1-C2-C3-N4 -119°; C2-C3-N4-H17 56°; C2-C3-C5-C6 64°; C3-C5-C6-C7 87°,0.028
3,C1-C2-C3-N4 4°; C2-C3-N4-H17 -60°; C2-C3-C5-C6 69°; C3-C5-C6-C7 91°,0.030
4,C1-C2-C3-N4 -128°; C2-C3-N4-H17 179°; C2-C3-C5-C6 -68°; C3-C5-C6-C7 96°,0.042
5,C1-C2-C3-N4 -6°; C2-C3-N4-H17 179°; C2-C3-C5-C6 -175°; C3-C5-C6-C7 -102°,0.046